Computed deprotonation enthalpies (isolated molecules, 298.15 K, from a machine-learned potential, ±2 kJ/mol)

C=COC(C=CC1CO1)CN

{"ion_formed": "C=COC(C=CC1CO1)C[NH-]", "atom": "N", "deprotonation_enthalpy_kj_per_mol": 1631.6}

C=COC(C=CCC#N)CO

{"ion_formed": "C=COC(C=C[CH-]C#N)CO", "atom": "C", "deprotonation_enthalpy_kj_per_mol": 1438.2}
{"ion_formed": "C=COC(C=CCC#N)C[O-]", "atom": "O", "deprotonation_enthalpy_kj_per_mol": 1503.4}

C=COC(C=CCC(C)=O)c1ccccc1

{"ion_formed": "C=COC(C=C[CH-]C(C)=O)c1ccccc1", "atom": "C", "deprotonation_enthalpy_kj_per_mol": 1441.1}
{"ion_formed": "C=COC(C=CCC([CH2-])=O)c1ccccc1", "atom": "C", "deprotonation_enthalpy_kj_per_mol": 1499.6}

C=COC(C=CCCO)c1ccc(F)cc1

{"ion_formed": "C=COC(C=CCC[O-])c1ccc(F)cc1", "atom": "O", "deprotonation_enthalpy_kj_per_mol": 1514.1}

C=COC(C=CCN)c1ccc(N)cc1

{"ion_formed": "C=COC(C=CCN)c1ccc([NH-])cc1", "atom": "N", "deprotonation_enthalpy_kj_per_mol": 1506.1}
{"ion_formed": "C=COC(C=CC[NH-])c1ccc(N)cc1", "atom": "N", "deprotonation_enthalpy_kj_per_mol": 1620.2}

C=COC(C=CCO)c1ccco1

{"ion_formed": "C=COC(C=CC[O-])c1ccco1", "atom": "O", "deprotonation_enthalpy_kj_per_mol": 1508.6}